## Electron affinities of radicals, computed (isolated molecules, 298.15 K, from a machine-learned potential, ±2 kJ/mol)

radical	anion	electron affinity (kJ/mol)
C=CCN[C](C(=O)O)c1ccncc1	C=CCN[C-](C(=O)O)c1ccncc1	205
O=C1[CH]C([N+](=O)[O-])CN1c1ccccc1	O=C1[CH-]C([N+](=O)[O-])CN1c1ccccc1	262
CS[CH]C(=O)OCS(C)(=O)=O	CS[CH-]C(=O)OCS(C)(=O)=O	241
CSCC(=O)O[CH]S(C)(=O)=O	CSCC(=O)O[CH-]S(C)(=O)=O	236
[CH2]S(=O)(=O)COC(=O)CSC	[CH2-]S(=O)(=O)COC(=O)CSC	252
[CH2]C(=O)Oc1ccccc1SC	[CH2-]C(=O)Oc1ccccc1SC	221
C=C[C]1C(=O)NC1Cl	C=C[C-]1C(=O)NC1Cl	219
[NH]C(=O)c1nc(F)c(CCO)c(C=O)n1	[NH-]C(=O)c1nc(F)c(CCO)c(C=O)n1	324